## Effects of one substituent (calculated, gas phase, 298.15 K, from a machine-learned potential, ±2 kJ/mol)

### Bond dissociation enthalpy

substituent: molecule | product | bond dissociation enthalpy (kJ/mol)
dimethylamino: CCC(=S)CN(C)C | CCC(=S)[CH]N(C)C + [H] | 307
2-furyl: CCC(=S)Cc1ccco1 | CCC(=S)[CH]c1ccco1 + [H] | 310
4-methoxyphenyl: CCC(=S)Cc1ccc(OC)cc1 | CCC(=S)[CH]c1ccc(OC)cc1 + [H] | 322
bromo: CCC(=S)CBr | CCC(=S)[CH]Br + [H] | 333
propargyl: C#CCCC(=S)CC | C#CC[CH]C(=S)CC + [H] | 340
carbamoyl: CCC(=S)CC(N)=O | CCC(=S)[CH]C(N)=O + [H] | 344
2-oxopropyl: CCC(=S)CCC(C)=O | CCC(=S)[CH]CC(C)=O + [H] | 346
H: CCC(C)=S | [CH2]C(=S)CC + [H] | 349
methoxymethyl: CCC(=S)CCOC | CCC(=S)[CH]COC + [H] | 351

### Deprotonation enthalpy

substituent: molecule | product | deprotonation enthalpy (kJ/mol)
cyano: CC(=O)NCC(=O)Nc1cccc(C#N)c1 | CC(=O)N[CH-]C(=O)Nc1cccc(C#N)c1 | 1469
nitro: CC(=O)NCC(=O)Nc1cccc([N+](=O)[O-])c1 | CC(=O)N[CH-]C(=O)Nc1cccc([N+](=O)[O-])c1 | 1469
methylsulfonyl: CC(=O)NCC(=O)Nc1cccc(S(C)(=O)=O)c1 | CC(=O)N[CH-]C(=O)Nc1cccc(S(C)(=O)=O)c1 | 1470
formyl: CC(=O)NCC(=O)Nc1cccc(C=O)c1 | CC(=O)N[CH-]C(=O)Nc1cccc(C=O)c1 | 1472
trifluoromethyl: CC(=O)NCC(=O)Nc1cccc(C(F)(F)F)c1 | CC(=O)N[CH-]C(=O)Nc1cccc(C(F)(F)F)c1 | 1473
carbamoyl: CC(=O)NCC(=O)Nc1cccc(C(N)=O)c1 | CC(=O)N[CH-]C(=O)Nc1cccc(C(N)=O)c1 | 1473
acetyl: CC(=O)NCC(=O)Nc1cccc(C(C)=O)c1 | CC(=O)N[CH-]C(=O)Nc1cccc(C(C)=O)c1 | 1475
bromo: CC(=O)NCC(=O)Nc1cccc(Br)c1 | CC(=O)N[CH-]C(=O)Nc1cccc(Br)c1 | 1478
carboxy: CC(=O)NCC(=O)Nc1cccc(C(=O)O)c1 | CC(=O)N[CH-]C(=O)Nc1cccc(C(=O)O)c1 | 1480
chloro: CC(=O)NCC(=O)Nc1cccc(Cl)c1 | CC(=O)N[CH-]C(=O)Nc1cccc(Cl)c1 | 1480
acetamido: CC(=O)NCC(=O)Nc1cccc(NC(C)=O)c1 | CC(=O)N[CH-]C(=O)Nc1cccc(NC(C)=O)c1 | 1480
fluoro: CC(=O)NCC(=O)Nc1cccc(F)c1 | CC(=O)N[CH-]C(=O)Nc1cccc(F)c1 | 1483
methoxycarbonyl: COC(=O)c1cccc(NC(=O)CNC(C)=O)c1 | COC(=O)c1cccc(NC(=O)[CH-]NC(C)=O)c1 | 1484
ethynyl: C#Cc1cccc(NC(=O)CNC(C)=O)c1 | C#Cc1cccc(NC(=O)[CH-]NC(C)=O)c1 | 1485
hydroxymethyl: CC(=O)NCC(=O)Nc1cccc(CO)c1 | CC(=O)N[CH-]C(=O)Nc1cccc(CO)c1 | 1485
acetoxy: CC(=O)NCC(=O)Nc1cccc(OC(C)=O)c1 | CC(=O)N[CH-]C(=O)Nc1cccc(OC(C)=O)c1 | 1486
hydroxy: CC(=O)NCC(=O)Nc1cccc(O)c1 | CC(=O)N[CH-]C(=O)Nc1cccc(O)c1 | 1487
mercapto: CC(=O)NCC(=O)Nc1cccc(S)c1 | CC(=O)N[CH-]C(=O)Nc1cccc(S)c1 | 1488
methylthio: CSc1cccc(NC(=O)CNC(C)=O)c1 | CSc1cccc(NC(=O)[CH-]NC(C)=O)c1 | 1488
methoxy: COc1cccc(NC(=O)CNC(C)=O)c1 | COc1cccc(NC(=O)[CH-]NC(C)=O)c1 | 1490
vinyl: C=Cc1cccc(NC(=O)CNC(C)=O)c1 | C=Cc1cccc(NC(=O)[CH-]NC(C)=O)c1 | 1490
aminomethyl: CC(=O)NCC(=O)Nc1cccc(CN)c1 | CC(=O)N[CH-]C(=O)Nc1cccc(CN)c1 | 1491
isopropyl: CC(=O)NCC(=O)Nc1cccc(C(C)C)c1 | CC(=O)N[CH-]C(=O)Nc1cccc(C(C)C)c1 | 1495
tert-butyl: CC(=O)NCC(=O)Nc1cccc(C(C)(C)C)c1 | CC(=O)N[CH-]C(=O)Nc1cccc(C(C)(C)C)c1 | 1495
H: CC(=O)NCC(=O)Nc1ccccc1 | CC(=O)N[CH-]C(=O)Nc1ccccc1 | 1495
methyl: CC(=O)NCC(=O)Nc1cccc(C)c1 | CC(=O)N[CH-]C(=O)Nc1cccc(C)c1 | 1497
ethyl: CCc1cccc(NC(=O)CNC(C)=O)c1 | CCc1cccc(NC(=O)[CH-]NC(C)=O)c1 | 1497
amino: CC(=O)NCC(=O)Nc1cccc(N)c1 | CC(=O)N[CH-]C(=O)Nc1cccc(N)c1 | 1497
cyclopropyl: CC(=O)NCC(=O)Nc1cccc(C2CC2)c1 | CC(=O)N[CH-]C(=O)Nc1cccc(C2CC2)c1 | 1500
dimethylamino: CC(=O)NCC(=O)Nc1cccc(N(C)C)c1 | CC(=O)N[CH-]C(=O)Nc1cccc(N(C)C)c1 | 1502

carboxy: O=C(O)CNC(=O)NCC1CC1 | O=C(O)CNC(=O)[N-]CC1CC1 | 1420
methylsulfonyl: CS(=O)(=O)CNC(=O)NCC1CC1 | CS(=O)(=O)CNC(=O)[N-]CC1CC1 | 1441
nitro: O=C(NCC1CC1)NC[N+](=O)[O-] | O=C([N-]CC1CC1)NC[N+](=O)[O-] | 1451
cyano: N#CCNC(=O)NCC1CC1 | N#CCNC(=O)[N-]CC1CC1 | 1456
hydroxymethyl: O=C(NCCO)NCC1CC1 | O=C([N-]CC1CC1)NCCO | 1458
carbamoyl: NC(=O)CNC(=O)NCC1CC1 | NC(=O)CNC(=O)[N-]CC1CC1 | 1462
chloro: O=C(NCCl)NCC1CC1 | O=C([N-]CC1CC1)NCCl | 1468
acetamido: CC(=O)NCNC(=O)NCC1CC1 | CC(=O)NCNC(=O)[N-]CC1CC1 | 1473
trifluoromethyl: O=C(NCC1CC1)NCC(F)(F)F | O=C([N-]CC1CC1)NCC(F)(F)F | 1473
formyl: O=CCNC(=O)NCC1CC1 | O=CCNC(=O)[N-]CC1CC1 | 1474
methylthio: CSCNC(=O)NCC1CC1 | CSCNC(=O)[N-]CC1CC1 | 1478
mercapto: O=C(NCS)NCC1CC1 | O=C([N-]CC1CC1)NCS | 1478
fluoro: O=C(NCF)NCC1CC1 | O=C([N-]CC1CC1)NCF | 1480
acetoxy: CC(=O)OCNC(=O)NCC1CC1 | CC(=O)OCNC(=O)[N-]CC1CC1 | 1480
acetyl: CC(=O)CNC(=O)NCC1CC1 | CC(=O)CNC(=O)[N-]CC1CC1 | 1480
hydroxy: O=C(NCO)NCC1CC1 | O=C([N-]CC1CC1)NCO | 1481
ethynyl: C#CCNC(=O)NCC1CC1 | C#CCNC(=O)[N-]CC1CC1 | 1486
methoxy: COCNC(=O)NCC1CC1 | COCNC(=O)[N-]CC1CC1 | 1486
benzyl: O=C(NCCc1ccccc1)NCC1CC1 | O=C([N-]CC1CC1)NCCc1ccccc1 | 1489
phenyl: O=C(NCc1ccccc1)NCC1CC1 | O=C([N-]CC1CC1)NCc1ccccc1 | 1493
aminomethyl: NCCNC(=O)NCC1CC1 | NCCNC(=O)[N-]CC1CC1 | 1494
amino: NCNC(=O)NCC1CC1 | NCNC(=O)[N-]CC1CC1 | 1494
vinyl: C=CCNC(=O)NCC1CC1 | C=CCNC(=O)[N-]CC1CC1 | 1495
methoxycarbonyl: COC(=O)CNC(=O)NCC1CC1 | COC(=O)CNC(=O)[N-]CC1CC1 | 1497
tert-butyl: CC(C)(C)CNC(=O)NCC1CC1 | CC(C)(C)CNC(=O)[N-]CC1CC1 | 1500
isopropyl: CC(C)CNC(=O)NCC1CC1 | CC(C)CNC(=O)[N-]CC1CC1 | 1500
dimethylamino: CN(C)CNC(=O)NCC1CC1 | CN(C)CNC(=O)[N-]CC1CC1 | 1501
ethyl: CCCNC(=O)NCC1CC1 | CCCNC(=O)[N-]CC1CC1 | 1502
methyl: CCNC(=O)NCC1CC1 | CCNC(=O)[N-]CC1CC1 | 1504
H: CNC(=O)NCC1CC1 | CNC(=O)[N-]CC1CC1 | 1506